Conformers (computed, gas phase, atoms numbered as in the SMILES, hydrogens last, machine-learned potential, ±0.4 kJ/mol)

CC(C)[C@@H]1CC[C@H]([C@H]2CO2)C1=O

| conformer | shape | ΔE (kJ/mol) |
| --- | --- | --- |
| 1 | C1-C2-C4-C5 -66°; C6-C7-C8-C9 -147° | 0.0 |
| 2 | C1-C2-C4-C5 -170°; C6-C7-C8-C9 -151° | 1.7 |
| 3 | C1-C2-C4-C5 71°; C6-C7-C8-C9 -145° | 3.6 |
| 4 | C1-C2-C4-C5 -72°; C6-C7-C8-C9 -139° | 5.0 |
| 5 | C1-C2-C4-C5 -46°; C6-C7-C8-C9 -19° | 6.2 |

CC(=O)[C@@H]1C[C@@H](C(C)(C)C)C(=O)O1

| conformer | shape | ΔE (kJ/mol) |
| --- | --- | --- |
| 1 | C1-C2-C4-C5 128°; C5-C6-C7-C8 69° | 0.0 |
| 2 | C1-C2-C4-C5 144°; C5-C6-C7-C8 69° | 0.2 |
| 3 | C1-C2-C4-C5 96°; C5-C6-C7-C8 -63° | 2.8 |
| 4 | C1-C2-C4-C5 -92°; C5-C6-C7-C8 -51° | 5.8 |
| 5 | C1-C2-C4-C5 -81°; C5-C6-C7-C8 58° | 14.6 |

CC(=O)[C@@H]1C[C@H](C(C)(C)C)C(=O)O1

| conformer | shape | ΔE (kJ/mol) |
| --- | --- | --- |
| 1 | C1-C2-C4-C5 95°; C5-C6-C7-C8 170° | 0.0 |
| 2 | C1-C2-C4-C5 98°; C5-C6-C7-C8 170° | 0.0 |
| 3 | C1-C2-C4-C5 -84°; C5-C6-C7-C8 51° | 12.3 |

CC(=O)c1cc(N(C)N)c(OC(F)(F)C(C)(C)C)c([Si](C)(C)C)n1

| conformer | shape | ΔE (kJ/mol) |
| --- | --- | --- |
| 1 | C1-C2-C4-C5 179°; C5-C6-N7-C8 7°; C6-N7-N9-H32 -70°; C6-C10-O11-C12 93°; C10-O11-C12-F13 72° | 0.0 |
| 2 | C1-C2-C4-C5 178°; C5-C6-N7-C8 -120°; C6-N7-N9-H32 66°; C6-C10-O11-C12 92°; C10-O11-C12-F13 73° | 0.5 |
| 3 | C1-C2-C4-C5 177°; C5-C6-N7-C8 -113°; C6-N7-N9-H32 177°; C6-C10-O11-C12 93°; C10-O11-C12-F13 73° | 9.6 |
| 4 | C1-C2-C4-C5 -179°; C5-C6-N7-C8 121°; C6-N7-N9-H32 91°; C6-C10-O11-C12 -112°; C10-O11-C12-F13 -44° | 14.2 |

C=C[C@@H](N/C=C/[C@@H]1CO1)C(C)(C)C

| conformer | shape | ΔE (kJ/mol) |
| --- | --- | --- |
| 1 | C1-C2-C3-N4 120°; C2-C3-N4-C5 -72°; C3-N4-C5-C6 -14°; C5-C6-C7-C8 -160°; C2-C3-C10-C11 -66° | 0.0 |
| 2 | C1-C2-C3-N4 129°; C2-C3-N4-C5 -83°; C3-N4-C5-C6 14°; C5-C6-C7-C8 72°; C2-C3-C10-C11 59° | 4.9 |
| 3 | C1-C2-C3-N4 -6°; C2-C3-N4-C5 -74°; C3-N4-C5-C6 153°; C5-C6-C7-C8 71°; C2-C3-C10-C11 -69° | 4.9 |
| 4 | C1-C2-C3-N4 113°; C2-C3-N4-C5 -70°; C3-N4-C5-C6 146°; C5-C6-C7-C8 71°; C2-C3-C10-C11 173° | 5.7 |
| 5 | C1-C2-C3-N4 121°; C2-C3-N4-C5 -123°; C3-N4-C5-C6 -20°; C5-C6-C7-C8 71°; C2-C3-C10-C11 -61° | 5.8 |

C=C[C@@H](N/C=C\[C@@H]1CO1)C(C)(C)C

| conformer | shape | ΔE (kJ/mol) |
| --- | --- | --- |
| 1 | C1-C2-C3-N4 -8°; C2-C3-N4-C5 -77°; C3-N4-C5-C6 155°; C5-C6-C7-C8 51°; C2-C3-C10-C11 -70°; hydrogen bond N4-H···O9 2.05 Å | 0.0 |
| 2 | C1-C2-C3-N4 116°; C2-C3-N4-C5 -70°; C3-N4-C5-C6 155°; C5-C6-C7-C8 53°; C2-C3-C10-C11 54°; hydrogen bond N4-H···O9 2.04 Å | 2.5 |
| 3 | C1-C2-C3-N4 124°; C2-C3-N4-C5 -63°; C3-N4-C5-C6 -155°; C5-C6-C7-C8 80°; C2-C3-C10-C11 60°; hydrogen bond N4-H···O9 2.02 Å | 5.2 |
| 4 | C1-C2-C3-N4 4°; C2-C3-N4-C5 -136°; C3-N4-C5-C6 -166°; C5-C6-C7-C8 60°; C2-C3-C10-C11 176°; hydrogen bond N4-H···O9 2.05 Å | 5.3 |
| 5 | C1-C2-C3-N4 106°; C2-C3-N4-C5 42°; C3-N4-C5-C6 156°; C5-C6-C7-C8 54°; C2-C3-C10-C11 57°; hydrogen bond N4-H···O9 2.04 Å | 11.4 |